## Reaction thermochemistry, computed (gas phase, 298.15 K, from a machine-learned potential, ±3 kJ/mol)

| reaction | reaction enthalpy (kJ/mol) | ΔG (kJ/mol) |
| --- | --- | --- |
| O=CCCCC1CC1 + C → C=O + CCCCC1CC1 | 46.7 | 40.7 |
| c1cnc2occc2n1 + ClCl → Clc1coc2nccnc12 + Cl | -103.0 | -101.5 |
| COC(=O)C(C)N=O + ClCl → COC(=O)C(CCl)N=O + Cl | -107.7 | -105.2 |
| O=[N+]([O-])C1CCOC1 + ClCl → O=[N+]([O-])C1(Cl)CCOC1 + Cl | -102.9 | -100.1 |
| OCCc1ccc(S)o1 + C → CCc1ccc(S)o1 + CO | 26.9 | 17.5 |